Calculated tautomers (isolated molecules, 298.15 K, machine-learned potential, ±0.02 eV)

| tautomer A | tautomer B | ΔH (A to B) (eV) | ΔG (A to B) (eV) |
| --- | --- | --- | --- |
| CC(=O)C=C1C=C(C(F)F)ON1 | CC(=O)Cc1cc(C(F)F)on1 | -0.667 | -0.685 |
| C=C(O)Cc1cc(C(F)F)on1 | CC(=O)Cc1cc(C(F)F)on1 | -0.487 | -0.525 |
| C=C(O)C=C1C=C(C(F)F)ON1 | CC(=O)Cc1cc(C(F)F)on1 | -1.460 | -1.498 |
| CC(O)=Cc1cc(C(F)F)on1 | CC(=O)Cc1cc(C(F)F)on1 | -0.031 | -0.081 |
| C=C(O)C=C1CC(C=C(C)O)=NO1 | CC(=O)Cc1cc(CC(C)=O)on1 | -1.117 | -1.183 |
| C=C(O)C=C1C=C(CC(C)=O)NO1 | CC(=O)Cc1cc(CC(C)=O)on1 | -1.443 | -1.479 |
| C=C(O)C=C1C=C(C=C(C)O)NO1 | CC(=O)Cc1cc(CC(C)=O)on1 | -1.642 | -1.709 |
| C=C(O)Cc1cc(C=C(C)O)on1 | CC(=O)Cc1cc(CC(C)=O)on1 | -0.563 | -0.633 |
| CC(=O)CC1=NOC(=N)C1 | CC(=O)Cc1cc(N)on1 | -0.375 | -0.375 |
| CC(O)=Cc1cc(=N)o[nH]1 | CC(=O)Cc1cc(N)on1 | -0.870 | -0.930 |
| C=C(O)Cc1cc(N)on1 | CC(=O)Cc1cc(N)on1 | -0.462 | -0.507 |
| C=C(O)Cc1cc(=N)o[nH]1 | CC(=O)Cc1cc(N)on1 | -1.191 | -1.238 |
| CC(O)=Cc1ccno1 | CC(=O)Cc1ccno1 | -0.088 | -0.135 |
| C=C(O)Cc1ccno1 | CC(=O)Cc1ccno1 | -0.485 | -0.512 |
| CC(=O)C=C1C=CNO1 | CC(=O)Cc1ccno1 | -0.869 | -0.887 |
| C=C(O)C=C1C=CNO1 | CC(=O)Cc1ccno1 | -1.532 | -1.575 |
| C=C(O)Cc1ccon1 | CC(=O)Cc1ccon1 | -0.472 | -0.513 |
| CC(=O)C=C1C=CON1 | CC(=O)Cc1ccon1 | -0.648 | -0.671 |
| C=C(O)C=C1C=CON1 | CC(=O)Cc1ccon1 | -1.492 | -1.535 |
| CC(O)=Cc1ccon1 | CC(=O)Cc1ccon1 | -0.028 | -0.081 |
| C=C(O)N=c1cc(-c2ccccc2)o[nH]1 | CC(=O)Nc1cc(-c2ccccc2)on1 | -1.722 | -1.765 |
| C=C(O)Nc1cc(-c2ccccc2)on1 | CC(=O)Nc1cc(-c2ccccc2)on1 | -1.035 | -1.067 |
| CC(O)=Nc1cc(-c2ccccc2)on1 | CC(=O)Nc1cc(-c2ccccc2)on1 | -0.276 | -0.322 |
| CC(=O)N=c1cc(-c2ccccc2)o[nH]1 | CC(=O)Nc1cc(-c2ccccc2)on1 | -0.683 | -0.695 |
| C=C(O)N=c1cc(-c2cccs2)o[nH]1 | CC(=O)Nc1cc(-c2cccs2)on1 | -1.683 | -1.737 |
| CC(O)=Nc1cc(-c2cccs2)on1 | CC(=O)Nc1cc(-c2cccs2)on1 | -0.272 | -0.317 |
| CC(=O)N=c1cc(-c2cccs2)o[nH]1 | CC(=O)Nc1cc(-c2cccs2)on1 | -0.682 | -0.692 |
| C=C(O)Nc1cc(-c2cccs2)on1 | CC(=O)Nc1cc(-c2cccs2)on1 | -1.026 | -1.057 |
| C=C(O)N=c1cc(Br)[nH]o1 | CC(=O)Nc1cc(Br)no1 | -1.722 | -1.760 |
| CC(=O)N=C1CC(Br)=NO1 | CC(=O)Nc1cc(Br)no1 | -0.638 | -0.662 |
| C=C(O)N=C1CC(Br)=NO1 | CC(=O)Nc1cc(Br)no1 | -1.413 | -1.452 |
| C=C(O)Nc1cc(Br)no1 | CC(=O)Nc1cc(Br)no1 | -1.029 | -1.044 |
| CC(=O)c1cc(N=C(C)O)no1 | CC(=O)Nc1cc(C(C)=O)on1 | -0.271 | -0.314 |
| CC(=O)N=c1cc(C(C)=O)o[nH]1 | CC(=O)Nc1cc(C(C)=O)on1 | -0.726 | -0.733 |
| C=C(O)Nc1cc(C(=C)O)on1 | CC(=O)Nc1cc(C(C)=O)on1 | -1.456 | -1.511 |
| C=C(O)c1cc(NC(C)=O)no1 | CC(=O)Nc1cc(C(C)=O)on1 | -0.446 | -0.470 |
| CC(=O)N=c1cc(Cc2ccccc2)o[nH]1 | CC(=O)Nc1cc(Cc2ccccc2)on1 | -0.625 | -0.626 |
| C=C(O)NC1=CC(=Cc2ccccc2)ON1 | CC(=O)Nc1cc(Cc2ccccc2)on1 | -2.149 | -2.172 |
| CC(=O)N=C1CC(=Cc2ccccc2)ON1 | CC(=O)Nc1cc(Cc2ccccc2)on1 | -1.101 | -1.096 |
| CC(O)=NC1=NOC(=Cc2ccccc2)C1 | CC(=O)Nc1cc(Cc2ccccc2)on1 | -0.879 | -0.910 |
| CC(=O)N=C1CC(=N)NO1 | CC(=O)Nc1cc(N)no1 | -1.060 | -1.081 |
| CC(=O)Nc1cc(=N)[nH]o1 | CC(=O)Nc1cc(N)no1 | -0.820 | -0.824 |
| CC(O)=Nc1cc(N)no1 | CC(=O)Nc1cc(N)no1 | -0.342 | -0.377 |
| C=C(O)N=C1CC(=N)NO1 | CC(=O)Nc1cc(N)no1 | -1.852 | -1.889 |
| CC(=O)N=C1CC(=O)NO1 | CC(=O)Nc1cc(O)no1 | -0.517 | -0.526 |
| CC(=O)N=C1CC(O)=NO1 | CC(=O)Nc1cc(O)no1 | -0.560 | -0.584 |
| C=C(O)N=c1cc(O)[nH]o1 | CC(=O)Nc1cc(O)no1 | -1.748 | -1.783 |
| C=C(O)N=C1CC(=O)NO1 | CC(=O)Nc1cc(O)no1 | -1.277 | -1.306 |